Geometry and vibrations of Cc1ccc([C@@H]2COC(=O)C2)cc1, C11H12O2, computed (isolated molecules, Å, at the energy minimum):

Vibrational wavenumbers, cm⁻¹: 16, 42, 64, 84, 170, 189, 231, 280, 355, 358, 414, 489, 505, 542, 560, 607, 653, 692, 731, 790, 828, 841, 852, 869, 915, 958, 963, 985, 1008, 1039, 1065, 1066, 1076, 1110, 1133, 1186, 1190, 1206, 1233, 1242, 1256, 1278, 1316, 1337, 1342, 1376, 1408, 1419, 1450, 1473, 1497, 1502, 1529, 1558, 1624, 1667, 1854, 3040, 3050, 3059, 3066, 3108, 3130, 3139, 3150, 3165, 3168, 3182, 3186
Zero-point energy: 129.9 kcal/mol
Entropy at 298.15 K (vibrations below 60 cm^-1 counted as 60): 448.1 J/(mol K)
Rotational constants (GHz): 2.776, 0.352, 0.346

25
Cc1ccc([C@@H]2COC(=O)C2)cc1 C11H12O2
C 0.2561 -2.6061 3.1721
C 0.2674 -1.6158 2.0429
C 1.4655 -1.1181 1.5371
C 1.4769 -0.2290 0.4677
C 0.2909 0.1887 -0.1302
C 0.3185 1.1434 -1.2903
C -0.4452 2.4490 -1.0579
O -0.7448 2.9589 -2.3657
C -0.7270 1.9493 -3.2758
O -0.9871 2.1236 -4.4285
C -0.3418 0.6611 -2.5790
C -0.9114 -0.3045 0.3796
C -0.9210 -1.1899 1.4489
H -0.6522 -2.5175 3.7650
H 0.3031 -3.6261 2.7892
H 1.1109 -2.4607 3.8299
H 2.4016 -1.4266 1.9842
H 2.4213 0.1445 0.0930
H 1.3573 1.3963 -1.5101
H -1.3818 2.2739 -0.5264
H 0.1323 3.2021 -0.5299
H 0.2888 0.0511 -3.2179
H -1.2584 0.1056 -2.3707
H -1.8538 0.0019 -0.0569
H -1.8662 -1.5551 1.8294